Computed vibrations (gas phase, harmonic)

**CC(=O)C[C@@H](C)CCN, C7H15NO**

Frequencies (harmonic, cm-1): 51, 79, 120, 137, 171, 175, 240, 251, 294, 312, 376, 397, 431, 476, 517, 601, 791, 816, 837, 875, 900, 929, 974, 998, 1016, 1025, 1093, 1116, 1148, 1159, 1194, 1211, 1226, 1286, 1327, 1339, 1363, 1390, 1405, 1409, 1416, 1431, 1454, 1472, 1480, 1486, 1505, 1508, 1516, 1674, 1769, 2948, 3008, 3010, 3025, 3042, 3052, 3063, 3070, 3077, 3099, 3112, 3113, 3164, 3502, 3586
Zero-point energy: 135.9 kcal/mol
Entropy at 298.15 K (vibrations below 60 cm^-1 counted as 60): 427.0 J/(mol K)
Rotational constants (GHz): 1.737, 1.315, 0.916

**CS(=O)(=O)N(S)C(=O)O, C2H5NO4S2**

Frequencies (harmonic, cm-1): 32, 78, 148, 210, 228, 271, 277, 304, 335, 386, 409, 475, 519, 560, 720, 727, 764, 797, 942, 978, 994, 1002, 1060, 1157, 1262, 1362, 1396, 1450, 1459, 1468, 1872, 2670, 3069, 3174, 3190, 3502
Zero-point energy: 56.1 kcal/mol
Entropy at 298.15 K (vibrations below 60 cm^-1 counted as 60): 407.0 J/(mol K)
Rotational constants (GHz): 1.676, 1.187, 0.825

**CC(=O)Nc1cccc(B(O)OC#CP(C)C)c1, C12H15BNO3P**

Frequencies (harmonic, cm-1): 13, 17, 28, 31, 39, 46, 87, 93, 97, 122, 158, 175, 197, 204, 217, 255, 261, 323, 344, 350, 373, 416, 419, 452, 464, 517, 533, 541, 544, 618, 626, 644, 677, 681, 689, 714, 726, 759, 818, 832, 874, 894, 905, 927, 948, 969, 972, 1006, 1010, 1013, 1033, 1057, 1108, 1132, 1192, 1209, 1254, 1264, 1314, 1316, 1331, 1339, 1352, 1404, 1426, 1434, 1464, 1468, 1475, 1478, 1481, 1498, 1529, 1576, 1630, 1658, 1761, 2270, 3035, 3037, 3055, 3126, 3126, 3132, 3137, 3138, 3162, 3163, 3187, 3204, 3255, 3638, 3771
Zero-point energy: 160.5 kcal/mol
Entropy at 298.15 K (vibrations below 60 cm^-1 counted as 60): 618.9 J/(mol K)
Rotational constants (GHz): 1.310, 0.102, 0.097

**COC(=O)[C@@]1([C@@H](C)C2CCCCC2)CCCNSC1, C15H27NO2S**

Frequencies (harmonic, cm-1): 28, 46, 58, 75, 82, 114, 127, 166, 172, 191, 207, 221, 243, 252, 263, 272, 282, 292, 321, 339, 348, 374, 400, 429, 440, 442, 488, 501, 526, 538, 578, 606, 667, 709, 771, 788, 798, 799, 800, 840, 853, 865, 890, 903, 906, 936, 937, 947, 971, 1008, 1026, 1036, 1044, 1057, 1069, 1077, 1084, 1100, 1114, 1124, 1134, 1148, 1182, 1185, 1194, 1209, 1215, 1224, 1253, 1259, 1273, 1278, 1288, 1294, 1304, 1314, 1332, 1343, 1357, 1372, 1374, 1381, 1387, 1389, 1392, 1396, 1404, 1410, 1423, 1442, 1460, 1475, 1482, 1485, 1489, 1491, 1492, 1494, 1496, 1497, 1506, 1507, 1510, 1527, 1765, 3009, 3013, 3013, 3016, 3020, 3025, 3028, 3032, 3038, 3044, 3046, 3060, 3063, 3064, 3070, 3070, 3072, 3078, 3083, 3094, 3115, 3127, 3133, 3141, 3143, 3175, 3529
Zero-point energy: 258.3 kcal/mol
Entropy at 298.15 K (vibrations below 60 cm^-1 counted as 60): 592.2 J/(mol K)
Rotational constants (GHz): 0.520, 0.233, 0.204

**COC(=O)[C@@]1([C@H](C)C2CCCCC2)CCCNSC1, C15H27NO2S**

Frequencies (harmonic, cm-1): 43, 61, 68, 74, 98, 106, 128, 166, 176, 199, 202, 221, 223, 247, 257, 262, 290, 293, 318, 332, 356, 367, 377, 400, 439, 448, 490, 499, 506, 545, 571, 585, 623, 750, 778, 794, 798, 801, 820, 841, 858, 861, 883, 905, 912, 927, 937, 942, 978, 1009, 1027, 1033, 1036, 1057, 1069, 1085, 1095, 1102, 1119, 1128, 1135, 1146, 1185, 1185, 1189, 1211, 1215, 1227, 1248, 1270, 1274, 1280, 1287, 1295, 1304, 1306, 1332, 1348, 1355, 1357, 1374, 1382, 1386, 1388, 1391, 1394, 1405, 1412, 1421, 1432, 1445, 1476, 1482, 1484, 1489, 1492, 1492, 1495, 1497, 1507, 1508, 1511, 1515, 1525, 1778, 2993, 3004, 3008, 3014, 3019, 3022, 3027, 3038, 3039, 3046, 3048, 3051, 3059, 3060, 3062, 3072, 3072, 3078, 3094, 3096, 3115, 3128, 3131, 3138, 3140, 3175, 3571
Zero-point energy: 258.2 kcal/mol
Entropy at 298.15 K (vibrations below 60 cm^-1 counted as 60): 591.8 J/(mol K)
Rotational constants (GHz): 0.582, 0.226, 0.204

**OCCCc1cc(/N=C/c2cn[nH]n2)cc2c(B(O)O)ccnc12, C15H16BN5O3**

Frequencies (harmonic, cm-1): 26, 37, 42, 42, 46, 61, 101, 116, 124, 143, 167, 171, 182, 198, 240, 281, 289, 304, 327, 343, 375, 390, 438, 459, 491, 513, 520, 534, 550, 553, 566, 584, 599, 612, 652, 660, 668, 712, 721, 723, 738, 794, 820, 823, 834, 862, 870, 888, 903, 912, 923, 958, 981, 988, 994, 1006, 1009, 1031, 1036, 1042, 1085, 1097, 1110, 1125, 1150, 1182, 1188, 1215, 1220, 1231, 1237, 1250, 1281, 1303, 1317, 1325, 1357, 1366, 1378, 1384, 1390, 1411, 1417, 1423, 1432, 1459, 1464, 1481, 1487, 1500, 1504, 1513, 1542, 1561, 1608, 1629, 1650, 1693, 3000, 3026, 3057, 3068, 3080, 3092, 3115, 3160, 3176, 3181, 3219, 3291, 3663, 3676, 3842, 3887
Zero-point energy: 196.5 kcal/mol
Entropy at 298.15 K (vibrations below 60 cm^-1 counted as 60): 630.8 J/(mol K)
Rotational constants (GHz): 0.308, 0.132, 0.098